**Calculated isomers (isolated molecules, 298.15 K, ±0.8 kJ/mol)**

**C6H6O3**

isomer: relative enthalpy (kJ/mol)
O=C=C/C=C/CC(=O)O: 0
O=C=C/C=C\CC(=O)O: 1

**C6H11NO2**

COC/N=C/CC(C)=O: 0
COC/N=C\CC(C)=O: 9